Calculated reaction thermochemistry (gas phase, 298.15 K, ±0.8 kcal/mol)

reaction: ΔH (kcal/mol), Gibbs energy of reaction (kcal/mol), log10 K
CN(C)c1ccc2nc(CO)[nH]c2c1 → CN(C)c1ccc2nc(C=O)[nH]c2c1 + [H][H]: 14.7, 6.1, -4.5